Electron affinities of radicals, computed (gas phase, 298.15 K, from a machine-learned potential, ±0.5 kcal/mol)

radical	anion	electron affinity (kcal/mol)
COC1CCCCC(N)(OC(=O)c2cnc([NH])nc2)C1	COC1CCCCC(N)(OC(=O)c2cnc([NH-])nc2)C1	71.6
CN(C)c1ccc2c(c1)[N]C=C2[N+](=O)[O-]	CN(C)c1ccc2c([N+](=O)[O-])c[n-]c2c1	70.3
[NH]C(=O)c1cccc(OCC(F)(F)F)c1	[NH-]C(=O)c1cccc(OCC(F)(F)F)c1	76.1
CCCCC[CH]C(C)=O	CCCCC[CH-]C(C)=O	40.0
[CH2]C(=O)CCCCCC	[CH2-]C(=O)CCCCCC	44.4
C=Cc1cccc2c1[N]CCCC2OC(F)(F)F	C=Cc1cccc2c1[N-]CCCC2OC(F)(F)F	49.3
CCN=C[CH]C=O	CCN=C[CH-]C=O	53.6
CC(C)C[N]C(=O)OCC1CC1	CC(C)C[N-]C(=O)OCC1CC1	61.7
CN(C)CCc1nc(C[NH])ccc1F	CN(C)CCc1nc(C[NH-])ccc1F	25.4
[C]#CC1CC(C(C)(C)C)C(=O)O1	[C-]#CC1CC(C(C)(C)C)C(=O)O1	81.8
C#CC1C[C](C(C)(C)C)C(=O)O1	C#CC1C[C-](C(C)(C)C)C(=O)O1	43.7